Calculated effects of one substituent (gas phase, 298.15 K, from a machine-learned potential, ±0.02 eV):

Deprotonation enthalpy

substituent: molecule | product | deprotonation enthalpy (eV)
formyl: O=CC(O)C(=O)OCCO | O=C[C-](O)C(=O)OCCO | 14.340
methylsulfonyl: CS(=O)(=O)C(O)C(=O)OCCO | CS(=O)(=O)[C-](O)C(=O)OCCO | 14.867
mercapto: O=C(OCCO)C(O)S | O=C(OCCO)[C-](O)S | 15.313
aminomethyl: NCC(O)C(=O)OCCO | NC[C-](O)C(=O)OCCO | 15.599
fluoro: O=C(OCCO)C(O)F | O=C(OCCO)[C-](O)F | 15.771

carboxy: O=C(O)CC(=O)C(=O)COc1ccccc1 | O=C(O)[CH-]C(=O)C(=O)COc1ccccc1 | 14.127
acetyl: CC(=O)CC(=O)C(=O)COc1ccccc1 | CC(=O)[CH-]C(=O)C(=O)COc1ccccc1 | 14.174
trifluoromethoxy: O=C(COc1ccccc1)C(=O)COC(F)(F)F | O=C([CH-]OC(F)(F)F)C(=O)COc1ccccc1 | 14.460
tert-butyl: CC(C)(C)CC(=O)C(=O)COc1ccccc1 | CC(C)(C)[CH-]C(=O)C(=O)COc1ccccc1 | 14.890
H: CC(=O)C(=O)COc1ccccc1 | [CH2-]C(=O)C(=O)COc1ccccc1 | 15.066

Proton affinity

substituent: molecule | product | proton affinity (eV)
bromo: NC(Br)C(=O)OCO | [NH3+]C(Br)C(=O)OCO | 8.790
hydroxy: NC(O)C(=O)OCO | [NH3+]C(O)C(=O)OCO | 9.115
hydroxymethyl: NC(CO)C(=O)OCO | [NH3+]C(CO)C(=O)OCO | 9.522
dimethylamino: CN(C)C(N)C(=O)OCO | CN(C)C([NH3+])C(=O)OCO | 9.555
carbamoyl: NC(=O)C(N)C(=O)OCO | NC(=O)C([NH3+])C(=O)OCO | 9.569